Bond lengths and angles (computed, isolated molecules, atoms numbered as in the SMILES, hydrogens last):

COC(=O)[C@]12CCC[C@H]1CCO2

bond: length (Å)
C1-O2: 1.432
O2-C3: 1.337
C3=O4: 1.207
C3-C5: 1.521
C5-C6: 1.529
C6-C7: 1.527
C7-C8: 1.528
C8-C9: 1.533
C9-C10: 1.535
C10-C11: 1.519
C11-O12: 1.422
C9-C5: 1.568
O12-C5: 1.415
C1-H13: 1.084
C1-H14: 1.087
C1-H15: 1.087
C6-H16: 1.088
C6-H17: 1.090
C7-H18: 1.091
C7-H19: 1.088
C8-H20: 1.091
C8-H21: 1.090
C9-H22: 1.089
C10-H23: 1.091
C10-H24: 1.088
C11-H25: 1.087
C11-H26: 1.094

angle: value (degrees)
C1-O2-C3: 114.1
O2-C3-O4: 123.6
O2-C3-C5: 113.3
O4-C3-C5: 123.1
C3-C5-C6: 111.9
C3-C5-C9: 110.3
C3-C5-O12: 112.6
C6-C5-C9: 105.8
C6-C5-O12: 109.4
C9-C5-O12: 106.4
C5-C6-C7: 103.8
C6-C7-C8: 102.4
C7-C8-C9: 103.9
C8-C9-C10: 114.2

COC(=O)[C@]12CCC[C@@H]1CCO2

bond: length (Å)
C1-O2: 1.432
O2-C3: 1.340
C3=O4: 1.207
C3-C5: 1.533
C5-C6: 1.523
C6-C7: 1.563
C7-C8: 1.562
C8-C9: 1.514
C9-C10: 1.514
C10-C11: 1.550
C11-O12: 1.451
C9-C5: 1.525
O12-C5: 1.407
C1-H13: 1.087
C1-H14: 1.086
C1-H15: 1.084
C6-H16: 1.086
C6-H17: 1.089
C7-H18: 1.086
C7-H19: 1.089
C8-H20: 1.088
C8-H21: 1.089
C9-H22: 1.097
C10-H23: 1.089
C10-H24: 1.088
C11-H25: 1.089
C11-H26: 1.088

angle: value (degrees)
C1-O2-C3: 114.2
O2-C3-O4: 122.9
O2-C3-C5: 112.8
O4-C3-C5: 124.2
C3-C5-C6: 108.7
C3-C5-C9: 112.4
C3-C5-O12: 111.0
C6-C5-C9: 101.0
C6-C5-O12: 119.9
C9-C5-O12: 103.3
C5-C6-C7: 103.0
C6-C7-C8: 107.3
C7-C8-C9: 100.8
C8-C9-C10: 132.1

COC(=O)[C@]12CCC[C@H]1CCOC2

bond: length (Å)
C1-O2: 1.431
O2-C3: 1.344
C3=O4: 1.205
C3-C5: 1.513
C5-C6: 1.551
C6-C7: 1.545
C7-C8: 1.531
C8-C9: 1.527
C9-C10: 1.526
C10-C11: 1.518
C11-O12: 1.420
O12-C13: 1.410
C9-C5: 1.539
C13-C5: 1.531
C1-H14: 1.087
C1-H15: 1.084
C1-H16: 1.087
C6-H17: 1.091
C6-H18: 1.089
C7-H19: 1.090
C7-H20: 1.088
C8-H21: 1.089
C8-H22: 1.092
C9-H23: 1.092
C10-H24: 1.092
C10-H25: 1.091
C11-H26: 1.097
C11-H27: 1.088
C13-H28: 1.087
C13-H29: 1.098

angle: value (degrees)
C1-O2-C3: 114.5
O2-C3-O4: 122.9
O2-C3-C5: 111.6
O4-C3-C5: 125.5
C3-C5-C6: 111.4
C3-C5-C9: 111.2
C3-C5-C13: 110.0
C6-C5-C9: 104.9
C6-C5-C13: 109.3
C9-C5-C13: 109.8
C5-C6-C7: 105.8
C6-C7-C8: 105.6
C7-C8-C9: 103.2
C8-C9-C10: 116.8

COC(=O)[C@]12CCC[C@@H]1CCOC2

bond: length (Å)
C1-O2: 1.431
O2-C3: 1.344
C3=O4: 1.206
C3-C5: 1.521
C5-C6: 1.533
C6-C7: 1.547
C7-C8: 1.553
C8-C9: 1.528
C9-C10: 1.517
C10-C11: 1.526
C11-O12: 1.423
O12-C13: 1.419
C9-C5: 1.533
C13-C5: 1.520
C1-H14: 1.087
C1-H15: 1.087
C1-H16: 1.084
C6-H17: 1.092
C6-H18: 1.089
C7-H19: 1.088
C7-H20: 1.089
C8-H21: 1.087
C8-H22: 1.089
C9-H23: 1.099
C10-H24: 1.092
C10-H25: 1.089
C11-H26: 1.087
C11-H27: 1.098
C13-H28: 1.086
C13-H29: 1.098

angle: value (degrees)
C1-O2-C3: 114.5
O2-C3-O4: 122.6
O2-C3-C5: 110.7
O4-C3-C5: 126.7
C3-C5-C6: 108.2
C3-C5-C9: 112.7
C3-C5-C13: 109.1
C6-C5-C9: 100.8
C6-C5-C13: 118.1
C9-C5-C13: 107.8
C5-C6-C7: 103.6
C6-C7-C8: 106.4
C7-C8-C9: 104.0
C8-C9-C10: 121.5

COC(=O)[C@]12CCC[C@@H]1OC[C@H]2Cc1ccc(C(F)(F)F)nc1

bond: length (Å)
C1-O2: 1.432
O2-C3: 1.341
C3=O4: 1.207
C3-C5: 1.521
C5-C6: 1.529
C6-C7: 1.567
C7-C8: 1.558
C8-C9: 1.506
C9-O10: 1.400
O10-C11: 1.438
C11-C12: 1.568
C12-C13: 1.531
C13-C14: 1.503
C14:C15: 1.391
C15:C16: 1.388
C16:C17: 1.387
C17-C18: 1.510
C18-F19: 1.339
C18-F20: 1.333
C18-F21: 1.333
C17:N22: 1.330
N22:C23: 1.331
C9-C5: 1.532
C23:C14: 1.396
C12-C5: 1.539
C1-H24: 1.084
C1-H25: 1.087
C1-H26: 1.087
C6-H27: 1.089
C6-H28: 1.087
C7-H29: 1.089
C7-H30: 1.086
C8-H31: 1.089
C8-H32: 1.087
C9-H33: 1.103
C11-H34: 1.094
C11-H35: 1.086
C12-H36: 1.088
C13-H37: 1.092
C13-H38: 1.092
C15-H39: 1.082
C16-H40: 1.079
C23-H41: 1.084

angle: value (degrees)
C1-O2-C3: 114.4
O2-C3-O4: 122.6
O2-C3-C5: 113.2
O4-C3-C5: 124.3
C3-C5-C6: 108.4
C3-C5-C9: 109.9
C3-C5-C12: 111.1
C6-C5-C9: 99.5
C6-C5-C12: 127.0
C9-C5-C12: 98.9
C5-C6-C7: 103.6
C6-C7-C8: 107.5
C7-C8-C9: 99.9
C8-C9-O10: 123.4

COC(=O)[C@]12CCC[C@@H]1OC[C@@H]2Cc1ccc(C(F)(F)F)nc1

bond: length (Å)
C1-O2: 1.433
O2-C3: 1.342
C3=O4: 1.207
C3-C5: 1.519
C5-C6: 1.528
C6-C7: 1.568
C7-C8: 1.559
C8-C9: 1.507
C9-O10: 1.400
O10-C11: 1.442
C11-C12: 1.560
C12-C13: 1.530
C13-C14: 1.502
C14:C15: 1.391
C15:C16: 1.389
C16:C17: 1.387
C17-C18: 1.509
C18-F19: 1.334
C18-F20: 1.333
C18-F21: 1.339
C17:N22: 1.331
N22:C23: 1.331
C9-C5: 1.532
C23:C14: 1.397
C12-C5: 1.535
C1-H24: 1.087
C1-H25: 1.084
C1-H26: 1.087
C6-H27: 1.086
C6-H28: 1.091
C7-H29: 1.086
C7-H30: 1.089
C8-H31: 1.087
C8-H32: 1.090
C9-H33: 1.103
C11-H34: 1.087
C11-H35: 1.092
C12-H36: 1.094
C13-H37: 1.092
C13-H38: 1.088
C15-H39: 1.082
C16-H40: 1.079
C23-H41: 1.084

angle: value (degrees)
C1-O2-C3: 114.5
O2-C3-O4: 122.4
O2-C3-C5: 112.9
O4-C3-C5: 124.7
C3-C5-C6: 112.8
C3-C5-C9: 110.2
C3-C5-C12: 110.0
C6-C5-C9: 99.2
C6-C5-C12: 124.8
C9-C5-C12: 97.1
C5-C6-C7: 103.6
C6-C7-C8: 107.3
C7-C8-C9: 99.7
C8-C9-O10: 123.6